## Electron affinities of radicals, calculated (gas phase, 298.15 K, machine-learned potential, ±0.5 kcal/mol)

| radical | anion | electron affinity (kcal/mol) |
| --- | --- | --- |
| CC(C)(C)c1coc(C[O])n1 | CC(C)(C)c1coc(C[O-])n1 | 51.8 |